Calculated conformers (isolated molecules, atoms numbered as in the SMILES, hydrogens last, machine-learned potential, ±0.1 kcal/mol)

**C[C@@H](CC=O)[S@@](C)=O**

conformer: shape | ΔE (kcal/mol)
1: C1-C2-C3-C4 -74°; C2-C3-C4-O5 -4°; C1-C2-S6-C7 77° | 0.00
2: C1-C2-C3-C4 -172°; C2-C3-C4-O5 31°; C1-C2-S6-C7 123° | 0.61
3: C1-C2-C3-C4 -75°; C2-C3-C4-O5 -8°; C1-C2-S6-C7 163° | 0.77
4: C1-C2-C3-C4 -73°; C2-C3-C4-O5 111°; C1-C2-S6-C7 71° | 1.31
5: C1-C2-C3-C4 59°; C2-C3-C4-O5 2°; C1-C2-S6-C7 73° | 1.70

**COc1cncc2c(O)nc(C(F)(F)F)c(COC#CN(C)C)c12**

1: C1-O2-C3-C4 -10°; C7-C8-O9-H30 -179°; N10-C11-C12-F13 110°; C11-C16-C17-O18 115°; C16-C17-O18-C19 -60° | 0.00
2: C1-O2-C3-C4 -8°; C7-C8-O9-H30 180°; N10-C11-C12-F13 3°; C11-C16-C17-O18 107°; C16-C17-O18-C19 160° | 0.06
3: C1-O2-C3-C4 8°; C7-C8-O9-H30 180°; N10-C11-C12-F13 127°; C11-C16-C17-O18 -114°; C16-C17-O18-C19 55° | 0.35